## Computed vibrations of O=C(O)[C@@H](CCO)NCO, C5H11NO4 (isolated molecules, harmonic)

Harmonic vibrations (cm^-1): 56, 88, 101, 119, 146, 182, 196, 242, 262, 304, 350, 493, 522, 524, 570, 598, 625, 750, 774, 802, 889, 920, 1006, 1023, 1066, 1085, 1108, 1138, 1176, 1196, 1227, 1250, 1286, 1311, 1334, 1360, 1386, 1399, 1412, 1431, 1445, 1484, 1518, 1525, 1532, 1796, 3022, 3034, 3042, 3087, 3089, 3100, 3112, 3549, 3772, 3780, 3849
Zero-point energy: 110.7 kcal/mol
Entropy at 298.15 K (vibrations below 60 cm^-1 counted as 60): 433.7 J/(mol K)
Rotational constants (GHz): 2.029, 0.910, 0.795